# Calculated enthalpies of homolysis of CC(=O)C(O)=CC(=O)CC(C)(C)C (gas phase, 298.15 K, some bonds left out, from a machine-learned potential, ±0.6 kcal/mol)

{"bond": "C-C", "radicals_formed": "[CH2]C(=O)C=C(O)C(C)=O + C[C](C)C", "enthalpy_of_homolysis_kcal_per_mol": 80.3}
{"bond": "C-C", "radicals_formed": "C[C](C)CC(=O)C=C(O)C(C)=O + [CH3]", "enthalpy_of_homolysis_kcal_per_mol": 86.1}
{"bond": "C-C", "radicals_formed": "[CH3] + CC(C)(C)CC(=O)C=C(O)[C]=O", "enthalpy_of_homolysis_kcal_per_mol": 89.0}
{"bond": "C-C", "radicals_formed": "CC(=O)C(O)=C[C]=O + [CH2]C(C)(C)C", "enthalpy_of_homolysis_kcal_per_mol": 89.3}
{"bond": "C-H", "radicals_formed": "CC(=O)C(O)=CC(=O)[CH]C(C)(C)C + [H]", "enthalpy_of_homolysis_kcal_per_mol": 91.6}
{"bond": "C-H", "radicals_formed": "[CH2]C(=O)C(O)=CC(=O)CC(C)(C)C + [H]", "enthalpy_of_homolysis_kcal_per_mol": 95.3}
{"bond": "O-H", "radicals_formed": "CC(=O)C([O])=CC(=O)CC(C)(C)C + [H]", "enthalpy_of_homolysis_kcal_per_mol": 99.0}
{"bond": "C-H", "radicals_formed": "[CH2]C(C)(C)CC(=O)C=C(O)C(C)=O + [H]", "enthalpy_of_homolysis_kcal_per_mol": 102.8}
{"bond": "C-C", "radicals_formed": "[CH]=C(O)C(C)=O + CC(C)(C)C[C]=O", "enthalpy_of_homolysis_kcal_per_mol": 102.9}
{"bond": "C-O", "radicals_formed": "CC(=O)[C]=CC(=O)CC(C)(C)C + [OH]", "enthalpy_of_homolysis_kcal_per_mol": 116.8}
{"bond": "C-H", "radicals_formed": "CC(=O)C(O)=[C]C(=O)CC(C)(C)C + [H]", "enthalpy_of_homolysis_kcal_per_mol": 116.9}